# Castle cut from potassium bromide, K35Br35, calculated

Root-mean-square spreads of the atoms along three axes (Å): as cut 7.5 × 5.8 × 3.9, relaxed 4.9 × 4.0 × 3.2

Energy released: 17.0 eV, ±2%